Distorted molecules: calculated positions (Å), displacements from the relaxed shape (Å), forces (eV/Å, ±0.009) and work on the way back, half of force times distance (eV); atoms in the order of the SMILES, hydrogens last

## [SiH3]CO/C=C/c1ccco1

Positions:
Si1 3.13 0.77 -2.81
C2 1.78 0.64 -1.49
O3 1.19 -0.50 -1.54
C4 0.14 -0.73 -0.60
C5 -0.36 0.12 0.34
C6 -1.34 -0.23 1.29
C7 -1.88 0.37 2.34
C8 -2.83 -0.43 2.86
C9 -2.76 -1.57 2.19
O10 -1.89 -1.48 1.14
H11 3.79 2.07 -2.82
H12 3.98 -0.31 -2.57
H13 2.52 0.67 -4.14
H14 2.33 0.87 -0.49
H15 1.09 1.58 -1.67
H16 -0.23 -1.68 -0.78
H17 0.16 1.04 0.41
H18 -1.65 1.46 2.57
H19 -3.54 -0.20 3.71
H20 -3.42 -2.58 2.17

Displacements:
Si1 0.05 -0.01 0.03
C2 0.00 -0.10 -0.01
O3 0.05 0.03 0.00
C4 -0.02 0.02 0.02
C5 -0.10 0.03 0.01
C6 -0.03 0.02 0.03
C7 0.01 -0.07 0.06
C8 0.05 -0.01 0.01
C9 0.07 0.00 0.05
O10 -0.01 0.01 -0.02
H11 0.04 -0.03 -0.04
H12 -0.09 -0.02 0.04
H13 0.08 0.06 0.01
H14 0.09 -0.02 0.01
H15 0.05 0.04 -0.05
H16 0.03 0.06 -0.04
H17 0.00 -0.04 -0.03
H18 -0.02 0.02 -0.01
H19 -0.01 0.01 0.03
H20 -0.05 -0.09 -0.02

Forces:
Si1 -1.31 0.70 -0.40
C2 2.76 7.19 0.76
O3 -4.14 -4.62 1.50
C4 1.05 1.94 -0.25
C5 2.07 -0.91 -2.04
C6 0.55 -1.27 -1.36
C7 1.85 5.27 -0.21
C8 -3.29 -0.44 3.89
C9 -2.42 -4.88 -1.76
O10 -0.17 0.05 0.86
H11 0.22 0.27 0.36
H12 1.27 -1.18 0.15
H13 -0.13 -0.19 -0.25
H14 -0.92 -0.37 -1.02
H15 0.81 -1.52 0.47
H16 -0.80 -1.81 -0.17
H17 0.02 0.91 0.35
H18 -0.29 -1.55 -0.01
H19 1.09 -0.40 -1.16
H20 1.80 2.80 0.28

Work:
Si1 0.04
C2 0.36
O3 0.17
C4 -0.01
C5 0.13
C6 0.04
C7 0.18
C8 0.06
C9 0.13
O10 0.01
H11 0.01
H12 0.04
H13 0.01
H14 0.04
H15 0.02
H16 0.06
H17 0.02
H18 0.01
H19 0.02
H20 0.17

Sum of the work: 1.54 eV. Energy above the relaxed shape: 1.51 eV

## ClC[C@@H]1C=CC2=CC=C[C@H]21

Positions:
Cl1 -2.52 2.17 -0.08
C2 -2.29 0.45 0.23
C3 -1.07 -0.13 -0.37
C4 -0.91 -1.62 -0.13
C5 0.35 -1.95 0.22
C6 1.14 -0.73 0.27
C7 2.39 -0.32 -0.03
C8 2.33 1.13 -0.27
C9 1.06 1.58 -0.15
C10 0.20 0.44 0.31
H11 -3.23 -0.06 -0.30
H12 -2.43 0.24 1.26
H13 -1.03 0.08 -1.44
H14 -1.72 -2.32 -0.27
H15 0.72 -2.95 0.37
H16 3.26 -0.93 -0.18
H17 3.18 1.74 -0.51
H18 0.72 2.60 -0.23
H19 -0.07 0.63 1.36

Displacements:
Cl1 0.00 0.00 0.00
C2 0.08 0.05 0.05
C3 0.00 0.00 0.00
C4 0.00 0.00 0.00
C5 0.00 0.00 0.00
C6 0.00 0.00 0.00
C7 0.00 0.00 0.00
C8 0.00 0.00 0.00
C9 0.00 0.00 0.00
C10 0.00 0.00 0.00
H11 0.00 0.00 0.00
H12 0.00 0.00 0.00
H13 0.00 0.00 0.00
H14 0.00 0.00 0.00
H15 0.00 0.00 0.00
H16 0.00 0.00 0.00
H17 0.00 0.00 0.00
H18 0.00 0.00 0.00
H19 0.00 0.00 0.00

Forces:
Cl1 0.25 0.49 0.09
C2 -3.77 -1.52 -2.55
C3 1.10 0.12 0.17
C4 -0.06 -0.03 0.06
C5 -0.06 0.03 -0.02
C6 0.08 0.07 0.02
C7 0.02 0.01 -0.01
C8 -0.03 -0.03 0.00
C9 0.02 -0.05 0.01
C10 0.37 -0.13 -0.08
H11 1.87 0.96 1.12
H12 0.29 0.00 1.19
H13 -0.10 0.05 0.02
H14 0.00 0.02 0.00
H15 0.00 -0.01 -0.01
H16 0.00 0.00 0.00
H17 0.03 0.02 -0.01
H18 -0.01 0.03 0.00
H19 0.00 -0.01 -0.02

Work:
Cl1 0.00
C2 0.25
C3 0.00
C4 0.00
C5 0.00
C6 0.00
C7 0.00
C8 0.00
C9 0.00
C10 0.00
H11 0.00
H12 0.00
H13 0.00
H14 0.00
H15 0.00
H16 0.00
H17 0.00
H18 0.00
H19 0.00

Sum of the work: 0.25 eV. Energy above the relaxed shape: 0.28 eV